Calculated electron affinities of radicals (isolated molecules, 298.15 K, ±1.9 kJ/mol):

| radical | anion | electron affinity (kJ/mol) |
| --- | --- | --- |
| [O]N1C=CNC=C1 | [O-]N1C=CNC=C1 | 55.2 |
| [NH]CC=NCC=O | [NH-]CC=NCC=O | 130.4 |
| NCC=N[CH]C=O | NCC=N[CH-]C=O | 195.3 |
| O=C[CH]Cc1cccs1 | O=C[CH-]Cc1cccs1 | 197.0 |
| CCC[N]C(=O)CCl | CCC[N-]C(=O)CCl | 286.4 |
| CCCNC(=O)[CH]Cl | CCCNC(=O)[CH-]Cl | 166.0 |
| N#C[C](CC=O)N=O | N#C[C-](CC=O)N=O | 295.7 |
| NC1CC[C](C=O)C1 | NC1CC[C-](C=O)C1 | 154.5 |